## Computed enthalpies of homolysis (isolated molecules, 298.15 K, ±2 kJ/mol)

### CC(C)(C)C=CB(O)O

bond	radicals formed	enthalpy of homolysis (kJ/mol)
C-C	methyl radical, [CH3] + C[C](C)C=CB(O)O	297.6
C-C	tert-butyl radical, C[C](C)C + [CH]=CB(O)O	401.8
C-H	[CH2]C(C)(C)C=CB(O)O + hydrogen atom, [H]	427.7
C-H	CC(C)(C)C=[C]B(O)O + hydrogen atom, [H]	433.4
C-H	CC(C)(C)[C]=CB(O)O + hydrogen atom, [H]	440.5
O-H	CC(C)(C)C=CB([O])O + hydrogen atom, [H]	479.7
C-B	[CH]=CC(C)(C)C + O[B]O	484.8
B-O	CC(C)(C)C=C[B]O + hydroxyl radical, [OH]	623.8

### CC(C)(C)C=CC(F)(F)F

bond	radicals formed	enthalpy of homolysis (kJ/mol)
C-C	methyl radical, [CH3] + C[C](C)C=CC(F)(F)F	306.3
C-C	tert-butyl radical, C[C](C)C + [CH]=CC(F)(F)F	422.0
C-H	[CH2]C(C)(C)C=CC(F)(F)F + hydrogen atom, [H]	429.1
C-H	CC(C)(C)[C]=CC(F)(F)F + hydrogen atom, [H]	458.1
C-C	[CH]=CC(C)(C)C + F[C](F)F	460.6
C-H	CC(C)(C)C=[C]C(F)(F)F + hydrogen atom, [H]	473.6
C-F	CC(C)(C)C=C[C](F)F + fluorine atom, [F]	491.8

### CC(C)(C)C=CC1CC1

bond	radicals formed	enthalpy of homolysis (kJ/mol)
C-C	methyl radical, [CH3] + C[C](C)C=CC1CC1	303.3
C-H	CC(C)(C)C=C[C]1CC1 + hydrogen atom, [H]	397.8
C-C	tert-butyl radical, C[C](C)C + [CH]=CC1CC1	406.2
C-H	[CH2]C(C)(C)C=CC1CC1 + hydrogen atom, [H]	427.8
C-H	CC(C)(C)C=[C]C1CC1 + hydrogen atom, [H]	444.2
C-H	CC(C)(C)C=CC1[CH]C1 + hydrogen atom, [H]	452.0
C-H	CC(C)(C)[C]=CC1CC1 + hydrogen atom, [H]	452.4
C-C	[CH]=CC(C)(C)C + [CH]1CC1	457.4